**Electron affinities of radicals (computed, isolated molecules, 298.15 K, ±3 kJ/mol)**

radical: anion | electron affinity (kJ/mol)
[NH]c1ccc(CC(CO)c2ccc(F)cc2)cc1: [NH-]c1ccc(CC(CO)c2ccc(F)cc2)cc1 | 180.9
[CH2]C(=O)NC1C(CCO)CSC1C: [CH2-]C(=O)NC1C(CCO)CSC1C | 223.6
Nc1ccc(CC(C[O])c2ccc(F)cc2)cc1: Nc1ccc(CC(C[O-])c2ccc(F)cc2)cc1 | 234.0